Bond dissociation enthalpy by substituent (calculated, isolated molecules, 298.15 K, ±2 kJ/mol)

{"substituent": "fluoromethyl", "molecule": "O=C(CB(O)O)NCCF", "product": "O=C(CB(O)O)[N]CCF + [H]", "bond_dissociation_enthalpy_kj_per_mol": 465}
{"substituent": "2-thienyl", "molecule": "O=C(CB(O)O)NCc1cccs1", "product": "O=C(CB(O)O)[N]Cc1cccs1 + [H]", "bond_dissociation_enthalpy_kj_per_mol": 458}
{"substituent": "H", "molecule": "CNC(=O)CB(O)O", "product": "C[N]C(=O)CB(O)O + [H]", "bond_dissociation_enthalpy_kj_per_mol": 456}
{"substituent": "mercapto", "molecule": "O=C(CB(O)O)NCS", "product": "O=C(CB(O)O)[N]CS + [H]", "bond_dissociation_enthalpy_kj_per_mol": 458}
{"substituent": "methoxymethyl", "molecule": "COCCNC(=O)CB(O)O", "product": "COCC[N]C(=O)CB(O)O + [H]", "bond_dissociation_enthalpy_kj_per_mol": 462}
{"substituent": "4-nitrophenyl", "molecule": "O=C(CB(O)O)NCc1ccc([N+](=O)[O-])cc1", "product": "O=C(CB(O)O)[N]Cc1ccc([N+](=O)[O-])cc1 + [H]", "bond_dissociation_enthalpy_kj_per_mol": 458}
{"substituent": "phenyl", "molecule": "O=C(CB(O)O)NCc1ccccc1", "product": "O=C(CB(O)O)[N]Cc1ccccc1 + [H]", "bond_dissociation_enthalpy_kj_per_mol": 458}